**Calculated enthalpies of homolysis of NCC(=O)C1CCC1 (gas phase, 298.15 K, ±1.9 kJ/mol)**

bond: radicals formed; enthalpy of homolysis (kJ/mol)
C-H: N[CH]C(=O)C1CCC1 + hydrogen atom ([H]); 317.3
C-C: [CH2]N + O=[C]C1CCC1; 322.3
C-N: amino radical ([NH2]) + [CH2]C(=O)C1CCC1; 337.3
C-C: NC[C]=O + [CH]1CCC1; 353.1
C-H: NCC(=O)[C]1CCC1 + hydrogen atom ([H]); 379.7
C-H: NCC(=O)C1[CH]CC1 + hydrogen atom ([H]); 418.0
C-H: NCC(=O)C1C[CH]C1 + hydrogen atom ([H]); 418.9
N-H: [NH]CC(=O)C1CCC1 + hydrogen atom ([H]); 420.3